Calculated reaction enthalpies from bond strengths (gas phase, 298.15 K, bond dissociation enthalpies in kJ/mol, machine-learned potential, ±2 kJ/mol)

C=CC1CCCCO1 + F (hydrogen fluoride) -> C=CC1CCCC(F)O1 + [H][H] (hydrogen); broken C-H in C=CC1CCCCO1 402.6, F-H in F (hydrogen fluoride) 570.3; formed C-F in C=CC1CCCC(F)O1 495.4, H-H in [H][H] (hydrogen) 435.4; ΔH 972.9 - 930.8 = 42.1 kJ/mol

CC(=O)C1CCCC(C(F)(F)F)O1 + C (methane) -> CC(=O)C1CCCC(C)O1 + FC(F)F (fluoroform); broken C-C in CC(=O)C1CCCC(C(F)(F)F)O1 402.1, C-H in C (methane) 438.0; formed C-C in CC(=O)C1CCCC(C)O1 373.5, C-H in FC(F)F (fluoroform) 446.1; ΔH 840.1 - 819.6 = 20.5 kJ/mol